Conformers, calculated (isolated molecules, atoms numbered as in the SMILES, hydrogens last, machine-learned potential, ±0.1 kcal/mol)

C[C@H](Oc1nn[nH]n1)[Si](C)(C)C:

conformer: shape | ΔE (kcal/mol)
1: C1-C2-O3-C4 78°; C2-O3-C4-N5 4°; C1-C2-Si9-C10 -179° | 0.00
2: C1-C2-O3-C4 79°; C2-O3-C4-N5 -179°; C1-C2-Si9-C10 -61° | 0.32
3: C1-C2-O3-C4 146°; C2-O3-C4-N5 -8°; C1-C2-Si9-C10 -69° | 0.41
4: C1-C2-O3-C4 143°; C2-O3-C4-N5 175°; C1-C2-Si9-C10 173° | 0.75

C[C@H](Oc1nnco1)C(N)=O:

1: C1-C2-O3-C4 151°; C2-O3-C4-N5 6°; C1-C2-C9-N10 -163°; C2-C9-N10-H17 -175°; hydrogen bond N10-H···N5 2.12 Å | 0.00
2: C1-C2-O3-C4 80°; C2-O3-C4-N5 0°; C1-C2-C9-N10 122°; C2-C9-N10-H17 180° | 0.34
3: C1-C2-O3-C4 153°; C2-O3-C4-N5 0°; C1-C2-C9-N10 105°; C2-C9-N10-H17 2° | 1.35
4: C1-C2-O3-C4 -60°; C2-O3-C4-N5 -11°; C1-C2-C9-N10 159°; C2-C9-N10-H17 -175° | 3.58

C[C@H](Oc1nnno1)[C@H](N)CO[C@H]1CCC[C@H](N(C)C)C1:

1: C1-C2-O3-C4 77°; C2-O3-C4-N5 -175°; C1-C2-C9-N10 59°; C2-C9-N10-H27 177°; C2-C9-C11-O12 -57°; O12 on C13 equatorial; N18 on C17 axial | 0.00
2: C1-C2-O3-C4 130°; C2-O3-C4-N5 3°; C1-C2-C9-N10 -179°; C2-C9-N10-H27 45°; C2-C9-C11-O12 -71°; O12 on C13 equatorial; N18 on C17 axial | 0.09
3: C1-C2-O3-C4 80°; C2-O3-C4-N5 -179°; C1-C2-C9-N10 -175°; C2-C9-N10-H27 -69°; C2-C9-C11-O12 -74°; O12 on C13 equatorial; N18 on C17 axial | 0.85
4: C1-C2-O3-C4 111°; C2-O3-C4-N5 -13°; C1-C2-C9-N10 -74°; C2-C9-N10-H27 166°; C2-C9-C11-O12 53° | 1.91
5: C1-C2-O3-C4 80°; C2-O3-C4-N5 2°; C1-C2-C9-N10 -57°; C2-C9-N10-H27 77°; C2-C9-C11-O12 -179° | 3.54